Molecules relaxed and distorted: computed positions (Å); atoms in the order of the SMILES, hydrogens last

## CN(C)C/N=C\OC(F)(F)F

3.353 eV higher:
20
positions
C 0.609 -2.253 -1.032
N 1.209 -1.081 -1.073
C 2.353 -0.967 -0.163
C 0.280 0.026 -0.718
N -0.103 -0.063 0.756
C -1.110 0.618 1.098
O -1.463 1.742 0.323
C -2.305 2.730 1.007
F -1.918 3.104 2.051
F -3.397 1.949 1.236
F -2.648 3.478 0.068
H 0.218 -2.732 -0.140
H -0.296 -2.237 -1.857
H 1.286 -3.029 -1.541
H 3.013 -1.784 -0.535
H 2.177 -1.260 0.802
H 2.855 -0.189 -0.326
H 0.874 0.997 -0.827
H -0.516 0.079 -1.407
H -1.476 0.531 2.174

Relaxed:
20
positions
C 0.586 -2.300 -1.128
N 1.244 -1.007 -1.059
C 2.402 -1.055 -0.183
C 0.335 0.037 -0.685
N -0.232 -0.155 0.659
C -1.040 0.686 1.099
O -1.420 1.803 0.350
C -2.306 2.637 0.941
F -1.833 3.141 2.080
F -3.451 2.020 1.231
F -2.556 3.626 0.109
H 0.214 -2.636 -0.151
H -0.255 -2.245 -1.818
H 1.290 -3.039 -1.504
H 3.105 -1.795 -0.561
H 2.140 -1.319 0.849
H 2.896 -0.085 -0.179
H 0.861 0.993 -0.714
H -0.480 0.074 -1.411
H -1.500 0.618 2.077

## C=CC[C@@H](C=C)C[C@@H](Cl)C=C

1.687 eV higher:
26
positions
C -3.324 1.565 -0.305
C -1.877 1.869 -0.097
C -1.066 0.811 0.445
C 0.076 0.519 -0.532
C 0.812 1.802 -0.836
C 0.967 2.375 -2.065
C 1.058 -0.470 0.083
C 0.523 -1.743 0.441
Cl -0.411 -2.471 -0.977
C 1.537 -2.820 0.830
C 1.610 -3.266 2.119
H -3.975 2.372 -0.701
H -3.713 0.602 -0.152
H -1.617 2.870 -0.271
H -1.584 -0.133 0.693
H -0.663 1.191 1.382
H -0.308 0.202 -1.539
H 1.401 2.312 0.018
H 1.520 3.212 -2.281
H 0.510 1.905 -2.931
H 1.588 -0.019 0.960
H 1.796 -0.729 -0.791
H -0.331 -1.653 1.244
H 2.291 -3.037 0.127
H 0.853 -3.058 2.825
H 2.366 -3.984 2.373

Relaxed:
26
positions
C -3.310 1.575 -0.296
C -2.024 1.847 -0.075
C -1.038 0.851 0.450
C 0.098 0.562 -0.542
C 0.863 1.812 -0.864
C 1.004 2.324 -2.085
C 1.079 -0.482 0.000
C 0.478 -1.812 0.427
Cl -0.435 -2.544 -0.951
C 1.523 -2.779 0.867
C 1.559 -3.306 2.089
H -3.983 2.323 -0.689
H -3.719 0.595 -0.087
H -1.644 2.836 -0.306
H -1.568 -0.074 0.682
H -0.599 1.219 1.384
H -0.344 0.180 -1.465
H 1.335 2.311 -0.021
H 1.577 3.224 -2.256
H 0.544 1.853 -2.944
H 1.593 -0.076 0.878
H 1.844 -0.674 -0.756
H -0.257 -1.680 1.218
H 2.282 -3.027 0.134
H 0.799 -3.073 2.823
H 2.346 -3.985 2.385

## CC(C)COC(=O)/C=C\CF

Relaxed:
24
positions
C -0.583 -3.001 -1.881
C -0.373 -1.494 -1.800
C -1.580 -0.741 -2.341
C -0.086 -1.115 -0.363
O 0.233 0.287 -0.326
C 0.491 0.779 0.894
O 0.462 0.117 1.906
C 0.808 2.216 0.838
C 1.096 2.914 1.941
C 1.145 2.385 3.338
F 1.478 3.433 4.188
H 0.286 -3.548 -1.518
H -0.771 -3.306 -2.909
H -1.445 -3.300 -1.282
H 0.507 -1.228 -2.392
H -1.441 0.335 -2.272
H -1.758 -0.998 -3.385
H -2.475 -1.006 -1.773
H -0.952 -1.297 0.275
H 0.757 -1.675 0.042
H 0.799 2.689 -0.132
H 1.325 3.968 1.852
H 1.894 1.604 3.450
H 0.185 1.983 3.653

0.597 eV higher:
24
positions
C -0.583 -3.001 -1.881
C -0.373 -1.494 -1.800
C -1.580 -0.741 -2.341
C 0.016 -1.182 -0.315
O 0.233 0.287 -0.326
C 0.491 0.779 0.894
O 0.462 0.117 1.906
C 0.808 2.216 0.838
C 1.096 2.914 1.941
C 1.145 2.385 3.338
F 1.478 3.433 4.188
H 0.286 -3.548 -1.518
H -0.771 -3.306 -2.909
H -1.445 -3.300 -1.282
H 0.507 -1.228 -2.392
H -1.441 0.335 -2.272
H -1.758 -0.998 -3.385
H -2.475 -1.006 -1.773
H -0.952 -1.297 0.275
H 0.757 -1.675 0.042
H 0.799 2.689 -0.132
H 1.325 3.968 1.852
H 1.894 1.604 3.450
H 0.185 1.983 3.653

## N#CC[C@@](N)(C#N)C(N)=O

Relaxed:
16
positions
N -1.800 1.990 -1.567
C -1.142 1.040 -1.583
C -0.350 -0.183 -1.496
C 0.028 -0.445 -0.019
N -1.083 -0.423 0.923
C 0.653 -1.776 0.051
N 1.115 -2.834 0.086
C 1.116 0.590 0.393
N 1.093 0.913 1.695
O 1.902 1.011 -0.428
H 0.557 -0.079 -2.087
H -0.937 -1.017 -1.876
H -1.661 -1.247 0.820
H -1.664 0.391 0.749
H 0.385 0.522 2.290
H 1.785 1.549 2.046

1.413 eV higher:
16
positions
N -1.819 2.012 -1.543
C -1.132 1.077 -1.599
C -0.334 -0.145 -1.453
C 0.050 -0.449 0.039
N -1.120 -0.435 0.975
C 0.636 -1.780 0.049
N 1.045 -2.750 0.122
C 1.064 0.554 0.338
N 1.105 0.930 1.685
O 1.859 1.024 -0.482
H 0.585 -0.101 -2.152
H -0.856 -1.033 -1.924
H -1.622 -1.329 0.852
H -1.632 0.342 0.738
H 0.384 0.482 2.281
H 1.776 1.562 2.085